# Calculated deprotonation enthalpies (gas phase, 298.15 K, machine-learned potential, ±0.5 kcal/mol)

## CC(=O)CCC(=O)OC(C)CF

ion formed: atom, deprotonation enthalpy (kcal/mol)
CC(=O)[CH-]CC(=O)OC(C)CF: C, 356.9
CC(=O)C[CH-]C(=O)OC(C)CF: C, 358.1
[CH2-]C(=O)CCC(=O)OC(C)CF: C, 360.8

## CC(C)(C)c1ccc2cccc(S(C)(=O)=O)c2c1

[CH2-]S(=O)(=O)c1cccc2ccc(C(C)(C)C)cc12: C, 361.9

## O=CC(CCCl)C(F)(F)F

O=C[C-](CCCl)C(F)(F)F: C, 336.1

## NC(=O)CC(=O)CCl

NC(=O)[CH-]C(=O)CCl: C, 332.3
NC(=O)CC(=O)[CH-]Cl: C, 340.4
[NH-]C(=O)CC(=O)CCl: N, 347.6

## NC(CS)Cc1ccccc1

NC(C[S-])Cc1ccccc1: S, 346.0

## O=C(O)c1cc(F)no1

O=C([O-])c1cc(F)no1: O, 325.8

## CN(C)C1CCC(C#N)C1=O

CN(C)C1CC[C-](C#N)C1=O: C, 334.5
CN(C)[C-]1CCC(C#N)C1=O: C, 348.1

## CC#CCC(=O)C=C(O)OC

CC#CCC(=O)C=C([O-])OC: O, 336.6

## OC1CN(F)CCO1

[O-]C1CN(F)CCO1: O, 356.7

## C=CC(O)CCF

C=CC([O-])CCF: O, 365.4